Bond strengths (computed, isolated molecules, 298.15 K, machine-learned potential, ±0.6 kcal/mol)

COc1ccc(CSCN)cc1

bond	radicals formed	bond dissociation enthalpy (kcal/mol)
C-S	[CH2]c1ccc(OC)cc1 + NC[S]	62.6
C-O	methyl radical ([CH3]) + NCSCc1ccc([O])cc1	64.4
C-S	COc1ccc(C[S])cc1 + [CH2]N	69.7
C-N	[CH2]SCc1ccc(OC)cc1 + amino radical ([NH2])	80.5
C-H	COc1ccc([CH]SCN)cc1 + hydrogen atom ([H])	83.9
C-H	COc1ccc(CS[CH]N)cc1 + hydrogen atom ([H])	89.9
C-C	COc1cc[c]cc1 + [CH2]SCN	97.1
C-H	[CH2]Oc1ccc(CSCN)cc1 + hydrogen atom ([H])	97.7
N-H	COc1ccc(CSC[NH])cc1 + hydrogen atom ([H])	100.2
C-O	methoxy radical (C[O]) + NCSCc1cc[c]cc1	102.1
C-H	COc1c[c]c(CSCN)cc1 + hydrogen atom ([H])	112.6
C-H	COc1[c]cc(CSCN)cc1 + hydrogen atom ([H])	112.7

COc1ccc(CSCc2ccc(N)cc2)cc1

bond	radicals formed	bond dissociation enthalpy (kcal/mol)
C-O	methyl radical ([CH3]) + Nc1ccc(CSCc2ccc([O])cc2)cc1	63.6
C-S	COc1ccc(C[S])cc1 + [CH2]c1ccc(N)cc1	63.9
C-S	[CH2]c1ccc(OC)cc1 + Nc1ccc(C[S])cc1	64.1
C-H	COc1ccc(CS[CH]c2ccc(N)cc2)cc1 + hydrogen atom ([H])	85.4
C-H	COc1ccc([CH]SCc2ccc(N)cc2)cc1 + hydrogen atom ([H])	85.9
N-H	COc1ccc(CSCc2ccc([NH])cc2)cc1 + hydrogen atom ([H])	90.1
C-H	[CH2]Oc1ccc(CSCc2ccc(N)cc2)cc1 + hydrogen atom ([H])	97.4
C-C	COc1cc[c]cc1 + [CH2]SCc1ccc(N)cc1	98.5
C-C	[CH2]SCc1ccc(OC)cc1 + Nc1cc[c]cc1	98.5
C-O	methoxy radical (C[O]) + Nc1ccc(CSCc2cc[c]cc2)cc1	101.8
C-N	COc1ccc(CSCc2cc[c]cc2)cc1 + amino radical ([NH2])	104.1
C-H	COc1[c]cc(CSCc2ccc(N)cc2)cc1 + hydrogen atom ([H])	112.3
C-H	COc1ccc(CSCc2[c]cc(N)cc2)cc1 + hydrogen atom ([H])	112.7
C-H	COc1c[c]c(CSCc2ccc(N)cc2)cc1 + hydrogen atom ([H])	112.7
C-H	COc1ccc(CSCc2c[c]c(N)cc2)cc1 + hydrogen atom ([H])	113.0

CP(C)CSC[Si](C)(C)C

bond	radicals formed	bond dissociation enthalpy (kcal/mol)
C-P	C[P]C + [CH2]SC[Si](C)(C)C	66.4
C-S	[CH2]P(C)C + C[Si](C)(C)C[S]	66.5
C-S	CP(C)C[S] + [CH2][Si](C)(C)C	72.0
C-P	methyl radical ([CH3]) + C[P]CSC[Si](C)(C)C	74.2
C-Si	[CH2]SCP(C)C + C[Si](C)C	84.9
C-H	CP(C)CS[CH][Si](C)(C)C + hydrogen atom ([H])	89.0
C-H	CP(C)[CH]SC[Si](C)(C)C + hydrogen atom ([H])	89.8
C-Si	C[Si](C)CSCP(C)C + methyl radical ([CH3])	92.8
C-H	[CH2]P(C)CSC[Si](C)(C)C + hydrogen atom ([H])	98.9
C-H	[CH2][Si](C)(C)CSCP(C)C + hydrogen atom ([H])	101.3

CP(C)CSCc1ccc(Cl)cc1

bond	radicals formed	bond dissociation enthalpy (kcal/mol)
C-S	CP(C)C[S] + [CH2]c1ccc(Cl)cc1	62.3
C-P	C[P]C + [CH2]SCc1ccc(Cl)cc1	68.0
C-S	[CH2]P(C)C + [S]Cc1ccc(Cl)cc1	72.1
C-P	methyl radical ([CH3]) + C[P]CSCc1ccc(Cl)cc1	74.6
C-H	CP(C)CS[CH]c1ccc(Cl)cc1 + hydrogen atom ([H])	84.7
C-H	CP(C)[CH]SCc1ccc(Cl)cc1 + hydrogen atom ([H])	91.5
C-Cl	CP(C)CSCc1cc[c]cc1 + chlorine atom ([Cl])	97.2
C-H	[CH2]P(C)CSCc1ccc(Cl)cc1 + hydrogen atom ([H])	97.9
C-C	[CH2]SCP(C)C + Clc1cc[c]cc1	98.1
C-H	CP(C)CSCc1[c]cc(Cl)cc1 + hydrogen atom ([H])	113.5
C-H	CP(C)CSCc1c[c]c(Cl)cc1 + hydrogen atom ([H])	114.3